**Geometry and vibrations (calculated, isolated molecules, Å, at the energy minimum)**

C#C[C@@H](C)CCC(C)C, C9H16:

Harmonic vibrations (cm^-1): 45, 61, 112, 148, 210, 221, 245, 254, 281, 292, 317, 385, 420, 504, 523, 583, 645, 645, 744, 791, 868, 902, 930, 954, 968, 985, 1045, 1066, 1092, 1138, 1158, 1188, 1204, 1236, 1286, 1318, 1350, 1367, 1370, 1390, 1402, 1408, 1414, 1422, 1482, 1489, 1499, 1501, 1503, 1508, 1511, 1519, 2168, 3013, 3023, 3024, 3028, 3032, 3038, 3041, 3065, 3081, 3096, 3101, 3108, 3110, 3119, 3129, 3464
Zero-point energy: 595.4 kJ/mol
Entropy at 298.15 K (vibrations below 60 cm^-1 counted as 60): 430.6 J/(mol K)
Rotational constants (GHz): 2.342, 0.953, 0.777

25
C9H16
H 0.58 -0.29 -1.44
C -0.39 0.27 1.17
H 1.29 -2.67 -1.26
H 1.75 1.48 -0.14
C -1.35 0.93 0.17
H -1.43 2.82 1.22
H -0.77 1.35 -0.65
H -0.28 -1.71 0.37
H 2.56 -1.67 -1.98
H 0.28 1.05 1.54
C 1.99 -1.85 -1.07
C -2.13 2.07 0.83
H 2.68 -2.18 -0.29
H 1.07 -1.27 1.40
H -2.80 2.55 0.12
H -3.71 -1.59 -1.26
C -3.04 -0.87 -0.85
C 1.25 -0.59 -0.62
H -2.72 1.69 1.66
C 2.24 0.54 -0.37
H -0.98 -0.07 2.03
C -2.27 -0.06 -0.40
C 0.41 -0.90 0.61
H 2.88 0.70 -1.25
H 2.89 0.29 0.47

[SiH3]/C=C\OCCc1ccccc1, C10H14OSi:

Harmonic vibrations (cm^-1): 20, 32, 61, 66, 90, 118, 141, 246, 330, 341, 384, 410, 420, 500, 556, 584, 629, 675, 686, 711, 726, 764, 774, 783, 859, 898, 927, 949, 952, 964, 969, 972, 988, 1006, 1014, 1021, 1050, 1058, 1111, 1146, 1173, 1200, 1215, 1236, 1242, 1321, 1334, 1361, 1378, 1387, 1416, 1481, 1490, 1508, 1534, 1633, 1653, 1656, 2232, 2246, 2249, 3033, 3043, 3098, 3109, 3139, 3164, 3176, 3186, 3193, 3196, 3207
Zero-point energy: 552.8 kJ/mol
Entropy at 298.15 K (vibrations below 60 cm^-1 counted as 60): 473.5 J/(mol K)
Rotational constants (GHz): 1.239, 0.530, 0.432

26
C10H14OSi
C -0.20 -0.63 2.39
H 0.28 -3.84 1.42
C -0.31 -2.02 2.39
C 0.36 -2.76 1.43
H 2.93 -0.63 -0.88
H 2.38 0.93 -0.27
H -0.71 -0.05 3.14
H -3.29 3.48 -0.19
H -1.10 -0.64 -1.53
H -1.64 3.72 -1.92
C -1.07 0.43 -1.39
H 0.87 -0.80 -2.27
H 0.66 1.08 1.43
H -0.96 3.28 0.33
C 1.26 -0.73 0.46
C 0.58 0.00 1.43
H -0.92 -2.52 3.14
C 1.14 -2.12 0.47
C 1.23 0.16 -1.89
C -2.12 1.16 -0.99
H 1.83 0.63 -2.66
O 0.12 1.02 -1.66
H 1.67 -2.71 -0.27
H -3.04 0.62 -0.82
C 2.04 -0.04 -0.62
Si -1.99 2.98 -0.69

CC(=O)OCOC(=O)[C@@H](O)Cl, C5H7ClO5:

Harmonic vibrations (cm^-1): 33, 43, 48, 74, 86, 131, 185, 197, 290, 334, 355, 418, 479, 488, 551, 612, 645, 680, 746, 812, 845, 923, 1011, 1022, 1074, 1098, 1148, 1190, 1217, 1259, 1285, 1338, 1355, 1411, 1456, 1476, 1480, 1487, 1498, 1812, 1829, 3069, 3131, 3144, 3160, 3187, 3208, 3735
Zero-point energy: 341.3 kJ/mol
Entropy at 298.15 K (vibrations below 60 cm^-1 counted as 60): 462.2 J/(mol K)
Rotational constants (GHz): 2.097, 0.427, 0.402

18
C5H7ClO5
C 1.33 -0.87 -0.59
Cl 2.73 -3.04 0.00
O 0.73 -0.67 0.59
H -2.67 1.60 -0.76
H -2.34 3.03 0.21
O -0.35 1.37 0.43
H 1.61 1.18 0.75
C -2.62 1.98 0.26
H 2.06 -1.75 -2.61
O -1.75 0.56 2.00
H 0.56 0.62 2.11
H 0.48 -2.88 -0.63
C 1.36 -2.35 -0.96
O 1.81 -0.03 -1.29
C 0.70 0.68 1.04
H -3.58 1.86 0.75
O 1.54 -2.50 -2.30
C -1.58 1.22 1.02